Enthalpies of isomers, computed (gas phase, 298.15 K, ±1.8 kJ/mol):

**C3H9BN2O4**

| isomer | ΔH relative to the lowest isomer listed (kJ/mol) |
| --- | --- |
| NC(=O)[C@@](N)(O)CB(O)O | 46 |
| COCNC(=O)NB(O)O | 0 |

**C5H11ClO3S**

| isomer | ΔH relative to the lowest isomer listed (kJ/mol) |
| --- | --- |
| COCC[C@@H](Cl)S(C)(=O)=O | 71 |
| CO[C@@H](Cl)CCS(C)(=O)=O | 39 |
| CS(=O)(=O)[C@@H](Cl)CCCO | 28 |
| CS(=O)(=O)[C@@H](CO)CCCl | 15 |
| CS(=O)(=O)OCCCCCl | 0 |

**C10H19BrN2O2S**

| isomer | ΔH relative to the lowest isomer listed (kJ/mol) |
| --- | --- |
| OCC[C@@H]1C[C@H](Br)[C@@H]2NCNC[C@@H]2SCO1 | 12 |
| OCC[C@@H]1C[C@@H](Br)[C@H]2NCNC[C@H]2SCO1 | 10 |
| OCC[C@@H]1C[C@@H](Br)[C@@H]2NCNC[C@H]2SCO1 | 3 |
| OCC[C@@H]1C[C@@H](Br)[C@H]2NCNC[C@@H]2SCO1 | 0 |

**C6H9NOS**

| isomer | ΔH relative to the lowest isomer listed (kJ/mol) |
| --- | --- |
| CC#CCC(=O)SCN | 26 |
| C#CCNC(=O)CSC | 20 |
| C#CCC(=O)NCSC | 11 |
| C#CCCC(=O)NCS | 5 |
| C#CCCNC(=O)CS | 2 |
| CC#CCNC(=O)CS | 0 |

**C9H11F**

| isomer | ΔH relative to the lowest isomer listed (kJ/mol) |
| --- | --- |
| C=CC[C@H]1C=C[C@H](F)C=C1 | 165 |
| FCCCc1ccccc1 | 15 |
| CCc1cc(F)ccc1C | 0 |

**C15H22N2O3S**

| isomer | ΔH relative to the lowest isomer listed (kJ/mol) |
| --- | --- |
| O=C(CS[C@@]12CCCCN[C@H]1CCNC2)Oc1ccoc1 | 4 |
| O=C(CS[C@@]12CCCCN[C@@H]1CCNC2)Oc1ccoc1 | 0 |